**Calculated heats of reaction (isolated molecules, 298.15 K, ±0.03 eV)**

reaction: ΔH (eV), Gibbs energy of reaction (eV), log10 K
O=C(O)c1oc(C2CC2)cc1CO + chlorine (ClCl) = O=C(O)c1oc(C2CC2Cl)cc1CO + hydrogen chloride (Cl): -1.241, -1.210, 20.4
O=C(O)c1oc(C2CC2)cc1CO = O=Cc1cc(C2CC2)oc1C(=O)O + hydrogen ([H][H]): 0.777, 0.379, -6.4
O=C(O)c1oc(C2CC2)cc1CO + hydrogen ([H][H]) = CC(C)c1cc(CO)c(C(=O)O)o1: -1.644, -1.300, 22.0
O=C(O)c1oc(C2CC2)cc1CO + methylamine (CN) = CNC(=O)c1oc(C2CC2)cc1CO + water (O): -0.472, -0.447, 7.6
NCCOC(=O)c1cccc(CN)c1 + chlorine (ClCl) = NCCOC(=O)c1cc(Cl)cc(CN)c1 + hydrogen chloride (Cl): -1.257, -1.231, 20.8
NCCOC(=O)c1cccc(CN)c1 + water (O) = ethanolamine (NCCO) + NCc1cccc(C(=O)O)c1: 0.112, 0.060, -1.0
NCCOC(=O)c1cccc(CN)c1 + nitric acid (O[N+](=O)[O-]) = NCCOC(=O)c1cc(CN)cc([N+](=O)[O-])c1 + water (O): -1.298, -1.227, 20.7
NCCOC(=O)c1cccc(CN)c1 + methane (C) = ethylamine (CCN) + COC(=O)c1cccc(CN)c1: 0.242, 0.146, -2.5
CC(=O)Nc1nc2ccc(C(C)=O)cc2[nH]1 + methylamine (CN) = CN=C(C)c1ccc2nc(NC(C)=O)[nH]c2c1 + water (O): 0.051, 0.104, -1.8
CC(=O)Nc1nc2ccc(C(C)=O)cc2[nH]1 + water (O) = acetic acid (CC(=O)O) + CC(=O)c1ccc2nc(N)[nH]c2c1: 0.214, 0.135, -2.3
CC(=O)Nc1nc2ccc(C(C)=O)cc2[nH]1 + chlorine (ClCl) = CC(=O)Nc1nc2ccc(C(=O)CCl)cc2[nH]1 + hydrogen chloride (Cl): -1.052, -1.017, 17.2
CC(=O)Nc1nc2ccc(C(C)=O)cc2[nH]1 + methane (C) = CC(=O)Nc1nc2ccc(C)cc2[nH]1 + acetaldehyde (CC=O): 0.515, 0.381, -6.4
CC(=N)C(C)(C)C + methane (C) = neopentane (CC(C)(C)C) + CC=N: 0.249, 0.224, -3.8
CC(=N)C(C)(C)C + chlorine (ClCl) = CC(=N)C(C)(C)CCl + hydrogen chloride (Cl): -1.256, -1.232, 20.8
CC(=N)C(C)(C)C + methane (C) = ethane (CC) + CC(C)(C)C=N: 0.265, 0.222, -3.8
CC(=N)C(C)(C)C + chlorine (ClCl) = CC(C)(C)C(=N)CCl + hydrogen chloride (Cl): -1.173, -1.144, 19.3